## Bond dissociation enthalpies (calculated, isolated molecules, 298.15 K, machine-learned potential, ±2 kJ/mol)

### COC(=O)OCC(C)=O

| bond | radicals formed | bond dissociation enthalpy (kJ/mol) |
| --- | --- | --- |
| C-O | methoxy radical (C[O]) + CC(=O)CO[C]=O | 433.9 |
| C-O | CO[C]=O + CC(=O)C[O] | 423.3 |
| C-H | [CH2]OC(=O)OCC(C)=O + hydrogen atom ([H]) | 418.6 |
| C-H | [CH2]C(=O)COC(=O)OC + hydrogen atom ([H]) | 403.3 |
| C-H | COC(=O)O[CH]C(C)=O + hydrogen atom ([H]) | 375.0 |
| C-O | methyl radical ([CH3]) + CC(=O)COC([O])=O | 372.6 |
| C-C | COC(=O)OC[C]=O + methyl radical ([CH3]) | 357.8 |
| C-O | COC([O])=O + [CH2]C(C)=O | 343.4 |
| C-C | [CH2]OC(=O)OC + acetyl radical (C[C]=O) | 341.9 |

### COC(=O)OCC(C)C

| bond | radicals formed | bond dissociation enthalpy (kJ/mol) |
| --- | --- | --- |
| C-O | CO[C]=O + CC(C)C[O] | 428.5 |
| C-O | methoxy radical (C[O]) + CC(C)CO[C]=O | 427.7 |
| C-H | [CH2]C(C)COC(=O)OC + hydrogen atom ([H]) | 426.5 |
| C-H | [CH2]OC(=O)OCC(C)C + hydrogen atom ([H]) | 417.2 |
| C-H | COC(=O)O[CH]C(C)C + hydrogen atom ([H]) | 413.3 |
| C-H | COC(=O)OC[C](C)C + hydrogen atom ([H]) | 408.3 |
| C-O | COC([O])=O + [CH2]C(C)C | 379.3 |
| C-C | C[CH]COC(=O)OC + methyl radical ([CH3]) | 374.5 |
| C-C | [CH2]OC(=O)OC + isopropyl radical (C[CH]C) | 372.2 |
| C-O | methyl radical ([CH3]) + CC(C)COC([O])=O | 366.7 |

### COC(=O)OCC(F)F

| bond | radicals formed | bond dissociation enthalpy (kJ/mol) |
| --- | --- | --- |
| C-F | COC(=O)OC[CH]F + fluorine atom ([F]) | 499.2 |
| C-O | methoxy radical (C[O]) + O=[C]OCC(F)F | 435.0 |
| C-H | COC(=O)OC[C](F)F + hydrogen atom ([H]) | 429.2 |
| C-O | CO[C]=O + [O]CC(F)F | 427.9 |
| C-H | [CH2]OC(=O)OCC(F)F + hydrogen atom ([H]) | 419.6 |
| C-H | COC(=O)O[CH]C(F)F + hydrogen atom ([H]) | 418.2 |
| C-C | [CH2]OC(=O)OC + F[CH]F | 388.7 |
| C-O | methyl radical ([CH3]) + [O]C(=O)OCC(F)F | 374.9 |
| C-O | COC([O])=O + [CH2]C(F)F | 372.0 |

### COC(=O)OCCCO

| bond | radicals formed | bond dissociation enthalpy (kJ/mol) |
| --- | --- | --- |
| O-H | COC(=O)OCCC[O] + hydrogen atom ([H]) | 453.2 |
| C-O | CO[C]=O + [O]CCCO | 438.5 |
| C-O | methoxy radical (C[O]) + O=[C]OCCCO | 433.2 |
| C-H | COC(=O)O[CH]CCO + hydrogen atom ([H]) | 422.7 |
| C-H | COC(=O)OC[CH]CO + hydrogen atom ([H]) | 418.9 |
| C-H | [CH2]OC(=O)OCCCO + hydrogen atom ([H]) | 418.8 |
| C-O | [CH2]CCOC(=O)OC + hydroxyl radical ([OH]) | 407.2 |
| C-H | COC(=O)OCC[CH]O + hydrogen atom ([H]) | 400.9 |
| C-C | [CH2]OC(=O)OC + [CH2]CO | 390.4 |
| C-O | COC([O])=O + [CH2]CCO | 390.3 |
| C-C | [CH2]COC(=O)OC + [CH2]O | 379.3 |
| C-O | methyl radical ([CH3]) + [O]C(=O)OCCCO | 372.7 |

### COC(=O)OCCCl

| bond | radicals formed | bond dissociation enthalpy (kJ/mol) |
| --- | --- | --- |
| C-O | methoxy radical (C[O]) + O=[C]OCCCl | 431.2 |
| C-O | CO[C]=O + [O]CCCl | 426.6 |
| C-H | [CH2]OC(=O)OCCCl + hydrogen atom ([H]) | 418.6 |
| C-H | COC(=O)OC[CH]Cl + hydrogen atom ([H]) | 408.8 |
| C-H | COC(=O)O[CH]CCl + hydrogen atom ([H]) | 405.2 |
| C-O | methyl radical ([CH3]) + [O]C(=O)OCCCl | 371.3 |
| C-O | COC([O])=O + [CH2]CCl | 370.0 |
| C-C | [CH2]OC(=O)OC + [CH2]Cl | 367.9 |
| C-Cl | [CH2]COC(=O)OC + chlorine atom ([Cl]) | 354.0 |

### COC(=O)OCCF

| bond | radicals formed | bond dissociation enthalpy (kJ/mol) |
| --- | --- | --- |
| C-F | [CH2]COC(=O)OC + fluorine atom ([F]) | 470.9 |
| C-O | methoxy radical (C[O]) + O=[C]OCCF | 431.4 |
| C-O | CO[C]=O + [O]CCF | 429.8 |
| C-H | [CH2]OC(=O)OCCF + hydrogen atom ([H]) | 418.3 |
| C-H | COC(=O)OC[CH]F + hydrogen atom ([H]) | 416.0 |
| C-H | COC(=O)O[CH]CF + hydrogen atom ([H]) | 410.4 |
| C-C | [CH2]OC(=O)OC + [CH2]F | 380.9 |
| C-O | COC([O])=O + [CH2]CF | 373.8 |
| C-O | methyl radical ([CH3]) + [O]C(=O)OCCF | 371.3 |

### COC(=O)OCCN

| bond | radicals formed | bond dissociation enthalpy (kJ/mol) |
| --- | --- | --- |
| C-O | CO[C]=O + NCC[O] | 429.0 |
| C-O | methoxy radical (C[O]) + NCCO[C]=O | 428.5 |
| N-H | COC(=O)OCC[NH] + hydrogen atom ([H]) | 422.3 |
| C-H | [CH2]OC(=O)OCCN + hydrogen atom ([H]) | 417.5 |
| C-H | COC(=O)O[CH]CN + hydrogen atom ([H]) | 413.2 |
| C-O | COC([O])=O + [CH2]CN | 380.7 |
| C-H | COC(=O)OC[CH]N + hydrogen atom ([H]) | 373.7 |
| C-O | methyl radical ([CH3]) + NCCOC([O])=O | 367.5 |
| C-N | [CH2]COC(=O)OC + amino radical ([NH2]) | 365.5 |
| C-C | [CH2]OC(=O)OC + [CH2]N | 349.7 |

### COC(=O)OCCl

| bond | radicals formed | bond dissociation enthalpy (kJ/mol) |
| --- | --- | --- |
| C-O | methoxy radical (C[O]) + O=[C]OCCl | 432.5 |
| C-H | [CH2]OC(=O)OCCl + hydrogen atom ([H]) | 419.9 |
| C-H | COC(=O)O[CH]Cl + hydrogen atom ([H]) | 414.7 |
| C-O | CO[C]=O + [O]CCl | 413.2 |
| C-O | methyl radical ([CH3]) + [O]C(=O)OCCl | 375.0 |
| C-O | COC([O])=O + [CH2]Cl | 361.9 |
| C-Cl | [CH2]OC(=O)OC + chlorine atom ([Cl]) | 346.3 |